Proton affinities, computed (isolated molecules, 298.15 K, from a machine-learned potential, ±0.02 eV)

CC1CCC(S)C1CO:

| ion formed | atom | proton affinity (eV) |
| --- | --- | --- |
| CC1CCC([SH2+])C1CO | S | 8.799 |
| CC1CCC(S)C1C[OH2+] | O | 8.754 |

CC1CCC([N+](=O)[O-])(S(C)(=O)=O)C1:

| ion formed | atom | proton affinity (eV) |
| --- | --- | --- |
| CC1CCC([N+](=O)[O-])(S(C)(=O)=[OH+])C1 | O | 8.299 |

CC1CCC1(N)N(C)C:

| ion formed | atom | proton affinity (eV) |
| --- | --- | --- |
| CC1CCC1(N)[NH+](C)C | N | 10.268 |
| CC1CCC1([NH3+])N(C)C | N | 9.796 |